Computed bonds broken and formed (isolated molecules, 298.15 K, bond dissociation enthalpies in kJ/mol, from a machine-learned potential, ±2 kJ/mol):

CSC(=O)CC1CC1 + water (O) → carboxymethylcyclopropane (O=C(O)CC1CC1) + methanethiol (CS)
Broken: C-S in CSC(=O)CC1CC1 314.5, O-H in water (O) 496.4
Formed: C-O in carboxymethylcyclopropane (O=C(O)CC1CC1) 457.0, S-H in methanethiol (CS) 360.3
ΔH = 810.9 - 817.3 = -6.4 kJ/mol